Reaction enthalpies from bond strengths (computed, isolated molecules, 298.15 K, bond dissociation enthalpies in kJ/mol, from a machine-learned potential, ±3 kJ/mol):

O=C(O)c1cnc(Cc2ccccc2)nc1 + ammonia, N -> aniline, Nc1ccccc1 + Cc1ncc(C(=O)O)cn1; broken C-C in O=C(O)c1cnc(Cc2ccccc2)nc1 388.4, N-H in ammonia, N 448.6; formed C-N in aniline, Nc1ccccc1 434.9, C-H in Cc1ncc(C(=O)O)cn1 385.3; ΔH 837.0 - 820.2 = 16.8 kJ/mol

Cc1ccc(CC2CC2)cc1 + chlorine, ClCl -> hydrogen chloride, Cl + Cc1ccc(C(Cl)C2CC2)cc1; broken H-C in Cc1ccc(CC2CC2)cc1 359.0, Cl-Cl in chlorine, ClCl 242.0; formed H-Cl in hydrogen chloride, Cl 431.1, C-Cl in Cc1ccc(C(Cl)C2CC2)cc1 297.4; ΔH 601.0 - 728.5 = -127.5 kJ/mol